Bond dissociation enthalpies, calculated (gas phase, 298.15 K, ±0.02 eV):

**C#Cc1ccc(CC)s1**

{"bond": "C-C", "radicals_formed": "C#Cc1ccc([CH2])s1 + [CH3]", "bond_dissociation_enthalpy_ev": 3.194}
{"bond": "C-H", "radicals_formed": "C#Cc1ccc([CH]C)s1 + [H]", "bond_dissociation_enthalpy_ev": 3.587}
{"bond": "C-H", "radicals_formed": "C#Cc1ccc(C[CH2])s1 + [H]", "bond_dissociation_enthalpy_ev": 4.411}
{"bond": "C-C", "radicals_formed": "C#Cc1cc[c]s1 + [CH2]C", "bond_dissociation_enthalpy_ev": 4.656}
{"bond": "C-H", "radicals_formed": "C#Cc1c[c]c(CC)s1 + [H]", "bond_dissociation_enthalpy_ev": 5.009}
{"bond": "C-H", "radicals_formed": "C#Cc1[c]cc(CC)s1 + [H]", "bond_dissociation_enthalpy_ev": 5.043}
{"bond": "C-H", "radicals_formed": "[C]#Cc1ccc(CC)s1 + [H]", "bond_dissociation_enthalpy_ev": 5.420}
{"bond": "C-C", "radicals_formed": "[C]#C + CCc1cc[c]s1", "bond_dissociation_enthalpy_ev": 6.264}

**C#Cc1ccc(CN)s1**

{"bond": "C-N", "radicals_formed": "C#Cc1ccc([CH2])s1 + [NH2]", "bond_dissociation_enthalpy_ev": 3.001}
{"bond": "C-H", "radicals_formed": "C#Cc1ccc([CH]N)s1 + [H]", "bond_dissociation_enthalpy_ev": 3.381}
{"bond": "C-C", "radicals_formed": "C#Cc1cc[c]s1 + [CH2]N", "bond_dissociation_enthalpy_ev": 4.349}
{"bond": "N-H", "radicals_formed": "C#Cc1ccc(C[NH])s1 + [H]", "bond_dissociation_enthalpy_ev": 4.386}
{"bond": "C-H", "radicals_formed": "C#Cc1c[c]c(CN)s1 + [H]", "bond_dissociation_enthalpy_ev": 5.001}
{"bond": "C-H", "radicals_formed": "C#Cc1[c]cc(CN)s1 + [H]", "bond_dissociation_enthalpy_ev": 5.041}
{"bond": "C-H", "radicals_formed": "[C]#Cc1ccc(CN)s1 + [H]", "bond_dissociation_enthalpy_ev": 5.433}
{"bond": "C-C", "radicals_formed": "[C]#C + NCc1cc[c]s1", "bond_dissociation_enthalpy_ev": 6.247}

**C#Cc1ccc(N)s1**

{"bond": "N-H", "radicals_formed": "C#Cc1ccc([NH])s1 + [H]", "bond_dissociation_enthalpy_ev": 3.456}
{"bond": "C-N", "radicals_formed": "C#Cc1cc[c]s1 + [NH2]", "bond_dissociation_enthalpy_ev": 4.563}
{"bond": "C-H", "radicals_formed": "C#Cc1[c]cc(N)s1 + [H]", "bond_dissociation_enthalpy_ev": 5.030}
{"bond": "C-H", "radicals_formed": "C#Cc1c[c]c(N)s1 + [H]", "bond_dissociation_enthalpy_ev": 5.045}
{"bond": "C-H", "radicals_formed": "[C]#Cc1ccc(N)s1 + [H]", "bond_dissociation_enthalpy_ev": 5.197}
{"bond": "C-C", "radicals_formed": "[C]#C + Nc1cc[c]s1", "bond_dissociation_enthalpy_ev": 6.287}

**C#Cc1ccc(OC)s1**

{"bond": "C-O", "radicals_formed": "C#Cc1ccc([O])s1 + [CH3]", "bond_dissociation_enthalpy_ev": 2.078}
{"bond": "C-H", "radicals_formed": "C#Cc1ccc(O[CH2])s1 + [H]", "bond_dissociation_enthalpy_ev": 4.267}
{"bond": "C-O", "radicals_formed": "C#Cc1cc[c]s1 + C[O]", "bond_dissociation_enthalpy_ev": 4.450}
{"bond": "C-H", "radicals_formed": "C#Cc1[c]cc(OC)s1 + [H]", "bond_dissociation_enthalpy_ev": 5.029}
{"bond": "C-H", "radicals_formed": "C#Cc1c[c]c(OC)s1 + [H]", "bond_dissociation_enthalpy_ev": 5.048}
{"bond": "C-H", "radicals_formed": "[C]#Cc1ccc(OC)s1 + [H]", "bond_dissociation_enthalpy_ev": 5.279}
{"bond": "C-C", "radicals_formed": "[C]#C + COc1cc[c]s1", "bond_dissociation_enthalpy_ev": 6.285}

**C=Cc1ccc(C=C)s1**

{"bond": "C-H", "radicals_formed": "C=[C]c1ccc(C=C)s1 + [H]", "bond_dissociation_enthalpy_ev": 4.312}
{"bond": "C-H", "radicals_formed": "[CH]=Cc1ccc(C=C)s1 + [H]", "bond_dissociation_enthalpy_ev": 4.848}
{"bond": "C-H", "radicals_formed": "C=Cc1[c]cc(C=C)s1 + [H]", "bond_dissociation_enthalpy_ev": 5.016}
{"bond": "C-C", "radicals_formed": "[CH]=C + C=Cc1cc[c]s1", "bond_dissociation_enthalpy_ev": 5.300}

**C=Cc1ccc(CC)s1**

{"bond": "C-C", "radicals_formed": "[CH2]c1ccc(C=C)s1 + [CH3]", "bond_dissociation_enthalpy_ev": 3.145}
{"bond": "C-H", "radicals_formed": "C=Cc1ccc([CH]C)s1 + [H]", "bond_dissociation_enthalpy_ev": 3.542}
{"bond": "C-H", "radicals_formed": "[CH2]Cc1ccc(C=C)s1 + [H]", "bond_dissociation_enthalpy_ev": 4.410}
{"bond": "C-H", "radicals_formed": "C=[C]c1ccc(CC)s1 + [H]", "bond_dissociation_enthalpy_ev": 4.417}
{"bond": "C-C", "radicals_formed": "C=Cc1cc[c]s1 + [CH2]C", "bond_dissociation_enthalpy_ev": 4.655}
{"bond": "C-H", "radicals_formed": "[CH]=Cc1ccc(CC)s1 + [H]", "bond_dissociation_enthalpy_ev": 4.845}
{"bond": "C-H", "radicals_formed": "C=Cc1c[c]c(CC)s1 + [H]", "bond_dissociation_enthalpy_ev": 5.000}
{"bond": "C-H", "radicals_formed": "C=Cc1[c]cc(CC)s1 + [H]", "bond_dissociation_enthalpy_ev": 5.004}
{"bond": "C-C", "radicals_formed": "[CH]=C + CCc1cc[c]s1", "bond_dissociation_enthalpy_ev": 5.290}